Bonds broken and formed (computed, gas phase, 298.15 K, bond dissociation enthalpies in kcal/mol, from a machine-learned potential, ±0.4 kcal/mol)

CC=CC=N + chloromethane (CCl) → CC=CC=NC + hydrogen chloride (Cl)
Broken: N-H in CC=CC=N 91.0, C-Cl in chloromethane (CCl) 83.6
Formed: N-C in CC=CC=NC 75.6, H-Cl in hydrogen chloride (Cl) 103.0
ΔH = 174.6 - 178.6 = -4.0 kcal/mol

Cc1ccc(C)[nH]1 + hydrogen bromide (Br) → Cc1ccc(Br)[nH]1 + methane (C)
Broken: C-C in Cc1ccc(C)[nH]1 110.7, Br-H in hydrogen bromide (Br) 87.2
Formed: C-Br in Cc1ccc(Br)[nH]1 87.1, C-H in methane (C) 104.7
ΔH = 197.9 - 191.8 = 6.1 kcal/mol